## Conformers of F[C@H](CC1CC1)c1ccco1 (calculated, isolated molecules, atoms numbered as in the SMILES, hydrogens last, machine-learned potential, ±0.4 kJ/mol)

{"conformer": "1", "shape": "F1-C2-C3-C4 172°; C2-C3-C4-C5 85°; F1-C2-C7-C8 -111°", "energy_above_the_lowest_kj_per_mol": 0.00}
{"conformer": "2", "shape": "F1-C2-C3-C4 176°; C2-C3-C4-C5 -151°; F1-C2-C7-C8 -107°", "energy_above_the_lowest_kj_per_mol": 0.13}
{"conformer": "3", "shape": "F1-C2-C3-C4 62°; C2-C3-C4-C5 83°; F1-C2-C7-C8 -104°", "energy_above_the_lowest_kj_per_mol": 1.24}
{"conformer": "4", "shape": "F1-C2-C3-C4 64°; C2-C3-C4-C5 -154°; F1-C2-C7-C8 -106°", "energy_above_the_lowest_kj_per_mol": 4.11}